**Enthalpies of homolysis (calculated, isolated molecules, 298.15 K, from a machine-learned potential, ±0.5 kcal/mol)**

NC(CO)OP(=O)(O)O

bond: radicals formed; enthalpy of homolysis (kcal/mol)
C-N: [NH2] + O=P(O)(O)O[CH]CO; 94.8
C-C: N[CH]OP(=O)(O)O + [CH2]O; 92.0
C-O: [CH2]C(N)OP(=O)(O)O + [OH]; 101.1
C-O: N[CH]CO + [O]P(=O)(O)O; 98.5
O-P: NC([O])CO + O=[P](O)O; 117.7
O-P: NC(CO)O[P](=O)O + [OH]; 126.4
N-H: [NH]C(CO)OP(=O)(O)O + [H]; 105.2
C-H: N[C](CO)OP(=O)(O)O + [H]; 98.8
C-H: NC([CH]O)OP(=O)(O)O + [H]; 96.6
O-H: NC(C[O])OP(=O)(O)O + [H]; 109.7
O-H: NC(CO)OP([O])(=O)O + [H]; 117.4

NC(O)COP(=O)(O)O

C-N: [NH2] + O=P(O)(O)OC[CH]O; 87.7
C-O: N[CH]COP(=O)(O)O + [OH]; 94.1
C-C: N[CH]O + [CH2]OP(=O)(O)O; 92.9
C-O: [CH2]C(N)O + [O]P(=O)(O)O; 99.2
O-P: NC(O)C[O] + O=[P](O)O; 116.7
O-P: NC(O)CO[P](=O)O + [OH]; 125.9
N-H: [NH]C(O)COP(=O)(O)O + [H]; 104.7
C-H: N[C](O)COP(=O)(O)O + [H]; 94.3
O-H: NC([O])COP(=O)(O)O + [H]; 108.0
C-H: NC(O)[CH]OP(=O)(O)O + [H]; 98.3
O-H: NC(O)COP([O])(=O)O + [H]; 113.4

O=P(O)(O)OC(F)CO

O-P: O=[P](O)OC(F)CO + [OH]; 125.7
O-P: O=[P](O)O + [O]C(F)CO; 110.4
C-O: [O]P(=O)(O)O + OC[CH]F; 101.8
C-F: O=P(O)(O)O[CH]CO + [F]; 116.5
C-C: O=P(O)(O)O[CH]F + [CH2]O; 94.1
C-O: [CH2]C(F)OP(=O)(O)O + [OH]; 97.4
O-H: [O]P(=O)(O)OC(F)CO + [H]; 118.6
C-H: O=P(O)(O)O[C](F)CO + [H]; 100.0
C-H: O=P(O)(O)OC(F)[CH]O + [H]; 96.3
O-H: [O]CC(F)OP(=O)(O)O + [H]; 108.3